**Geometry, computed (isolated molecules, Å, at the energy minimum)**

29
C12H11NO5
C 3.25 -1.83 2.89
C -0.57 0.73 0.16
O -3.75 3.59 -4.53
O 4.13 -2.65 2.13
H 1.80 -3.38 3.02
H -1.32 -0.82 -1.99
C -2.30 0.64 -3.20
H 3.39 -0.77 2.76
H 5.19 -2.11 3.89
C -1.70 2.46 -1.18
C -0.04 -0.47 0.41
H -0.10 -1.31 -0.27
N -3.40 2.42 -4.49
C 1.83 -2.30 2.96
H 4.03 -3.53 4.06
H 1.32 -1.85 3.82
C 0.68 -0.70 1.68
C 4.30 -2.61 3.54
O 0.86 0.13 2.54
H -0.43 1.50 0.91
C -2.67 1.97 -3.29
C -1.61 0.22 -2.07
C -1.30 1.12 -1.05
H -2.55 -0.04 -4.00
O -3.61 1.59 -5.36
O 1.11 -1.97 1.76
C -2.39 2.89 -2.30
H -2.70 3.92 -2.42
H -1.46 3.16 -0.39

Structure: O=C(/C=C/c1ccc([N+](=O)[O-])cc1)OC[C@H]1CO1

44
C19H20N2O2S
O 1.25 -1.33 -1.42
C 0.42 1.39 -1.02
H 4.93 1.41 -0.05
H 4.53 2.45 2.17
H 2.24 3.00 2.88
H 1.71 -3.03 -0.49
C -0.86 1.69 -0.61
C -3.07 0.06 -0.81
C -0.40 -2.76 -0.35
H 0.83 -3.27 -2.01
C -0.66 -2.20 0.95
H -0.15 -1.13 2.73
H 1.21 -1.96 1.97
C 3.92 1.65 0.25
C 0.43 -0.76 -2.42
C 1.31 2.27 1.07
C 0.63 0.74 -2.36
C -1.95 -2.55 1.28
C -0.01 2.58 1.47
C 0.88 -2.67 -1.10
C 1.55 1.68 -0.20
H -3.00 2.79 0.26
C 2.87 1.37 -0.58
O 0.97 1.38 -3.33
H 0.71 -1.11 -3.42
C 0.29 -1.40 1.77
H -1.76 -3.96 -1.65
H -3.30 0.37 0.20
C -1.55 -3.41 -0.75
C 3.70 2.24 1.51
H -0.16 3.05 2.43
H -3.98 -0.14 -1.37
H -2.44 3.35 1.74
C -1.08 2.32 0.66
H 0.58 -0.48 1.26
H -0.63 -0.97 -2.24
N -2.48 -3.28 0.25
H -2.52 -2.33 2.16
N -2.38 2.62 1.05
S -2.22 1.40 -1.70
C 2.42 2.54 1.91
H -2.45 -0.83 -0.80
H 3.05 0.92 -1.55
H -3.40 -3.67 0.23

Structure: CSc1c(N)cc2ccccc2c1C(=O)COCc1c[nH]cc1C

20
C7H10O2S
C -1.14 0.72 2.38
H -0.52 0.84 3.26
S 1.67 -0.70 -0.91
C 0.02 -0.58 -1.54
H 0.85 -1.15 1.26
H 2.49 -1.80 0.96
H -0.14 1.14 -3.27
C -0.83 0.59 -1.15
H 1.07 -2.64 0.29
C 1.49 -1.68 0.56
C -1.62 1.15 -0.03
O 2.09 0.62 -0.52
H -0.38 -1.55 -1.80
O 2.46 -1.46 -1.83
H -2.04 0.13 2.48
H -2.48 0.50 0.16
C -0.80 1.27 1.22
H -2.00 2.12 -0.33
H 0.12 1.84 1.13
C -0.31 0.65 -2.33

Structure: C=CCC1=C[C@H]1S(C)(=O)=O

19
C7H9ClOS
H -3.28 -0.15 -0.31
C 1.29 1.85 -0.38
H 0.59 -3.26 1.87
H 1.64 1.56 -2.47
S -0.88 1.06 1.02
C 2.10 2.04 -1.62
C -0.38 -1.67 0.89
H 0.29 -1.68 0.04
C 0.15 1.16 -0.39
C -1.48 -0.67 0.87
O -1.93 -1.11 -1.45
H -2.14 -0.78 1.73
C -0.22 -2.54 1.88
H -0.89 -2.55 2.74
Cl 3.74 1.33 -1.41
H 1.66 2.29 0.53
C -2.31 -0.66 -0.40
H -0.21 0.68 -1.30
H 2.26 3.10 -1.83

Structure: C=C[C@H](C=O)S/C=C/CCl

19
C7H9ClOS
H -3.35 1.33 -0.97
O -1.26 -2.70 0.11
H -1.84 -0.03 0.39
H -0.06 -2.96 -1.49
C 0.96 -0.41 0.89
H 1.56 0.22 2.78
C -2.57 0.73 -1.43
Cl 1.82 3.06 2.26
H -0.67 -0.79 -2.38
H 2.18 1.87 0.26
C 1.59 0.43 1.72
H 3.42 1.53 1.49
S 1.02 -0.26 -0.86
C -1.75 -0.01 -0.69
H -2.49 0.76 -2.51
C -0.67 -0.84 -1.29
C 2.35 1.63 1.30
C -0.68 -2.29 -0.87
H 0.43 -1.27 1.28

Structure: C=C[C@H](C=O)S/C=C\CCl

19
C5H9NO3S
H 0.15 1.91 1.20
O 0.10 -0.58 1.81
C -2.33 0.29 -2.18
H -1.98 -0.71 -2.45
H -1.40 0.42 0.21
H 3.03 -1.28 2.07
O 1.58 -2.70 2.42
O -0.42 1.71 -2.49
N -0.92 1.09 -0.37
C 0.28 1.65 0.15
H -2.74 0.75 -3.07
C 1.18 -0.63 1.26
H 0.57 2.51 -0.43
C 2.16 -1.74 1.59
H -3.09 0.21 -1.42
S 1.72 0.53 0.06
H 0.73 -2.33 2.70
C -1.14 1.10 -1.72
H 2.51 -2.20 0.66

Structure: CC(=O)NCSC(=O)CO